**Electron affinities of radicals (calculated, gas phase, 298.15 K, machine-learned potential, ±0.6 kcal/mol)**

radical                           anion                              electron affinity (kcal/mol)
CC(=O)C1[CH]C(=O)N(C(C)(C)C)CC1   CC(=O)C1[CH-]C(=O)N(C(C)(C)C)CC1   40.3
CC(=O)[C]1CCN(C(C)(C)C)C(=O)C1    CC(=O)[C-]1CCN(C(C)(C)C)C(=O)C1    42.5
[CH2]C(=O)Nc1coc(OC)n1            [CH2-]C(=O)Nc1coc(OC)n1            43.2
[CH2]C(=O)C1CCN(C(C)(C)C)C(=O)C1  [CH2-]C(=O)C1CCN(C(C)(C)C)C(=O)C1  51.0
COc1nc([N]C(C)=O)co1              COc1nc([N-]C(C)=O)co1              60.0